Computed positions (Å), relaxed positions (Å), forces (kJ/mol/Å, ±0.9) and work on the way back, half of force times distance (kJ/mol), a distorted molecule. Atoms in the order of the SMILES, hydrogens last

# CS(=O)(=O)c1cccnc1P(=O)(O)O

{"atoms": ["C", "S", "O", "O", "C", "C", "C", "C", "N", "C", "P", "O", "O", "O", "H", "H", "H", "H", "H", "H", "H", "H"],
 "positions": [[1.068, -1.405, 2.011], [0.565, -1.822, 0.384], [-0.742, -2.342, 0.425], [1.606, -2.537, -0.245], [0.541, -0.282, -0.481], [1.515, 0.077, -1.361], [1.474, 1.235, -2.077], [0.398, 2.105, -1.884], [-0.614, 1.819, -1.023], [-0.551, 0.672, -0.304], [-1.917, 0.491, 0.882], [-1.475, 0.25, 2.223], [-2.889, -0.581, 0.292], [-2.703, 1.821, 0.578], [2.091, -0.951, 1.993], [0.369, -0.775, 2.477], [1.169, -2.381, 2.547], [2.311, -0.698, -1.477], [2.253, 1.471, -2.82], [0.281, 3.004, -2.417], [-2.49, -1.476, 0.385], [-2.272, 2.33, -0.099]],
 "relaxed_positions": [[1.103, -1.42, 2.027], [0.586, -1.803, 0.392], [-0.751, -2.331, 0.444], [1.615, -2.564, -0.252], [0.511, -0.237, -0.454], [1.53, 0.043, -1.356], [1.473, 1.224, -2.081], [0.396, 2.074, -1.877], [-0.59, 1.807, -1.015], [-0.545, 0.67, -0.306], [-1.944, 0.5, 0.861], [-1.477, 0.279, 2.226], [-2.891, -0.602, 0.265], [-2.737, 1.819, 0.58], [2.082, -0.953, 1.975], [0.352, -0.778, 2.483], [1.165, -2.38, 2.535], [2.332, -0.67, -1.487], [2.243, 1.479, -2.793], [0.308, 3.002, -2.425], [-2.482, -1.475, 0.38], [-2.28, 2.318, -0.12]],
 "forces": [[204.4, -125.6, 15.8], [142.9, 157.1, 26.4], [-174.9, -67.8, 5.6], [95.5, -111.1, -47.5], [-278.9, 216.3, 91.3], [175.1, -257.6, 4.9], [-1.2, 162.4, -104.7], [-29.5, -164.1, 93.9], [86.5, -57.7, 13.7], [127.4, -52.2, -72.8], [-89.8, 95.7, -178.7], [61.3, -15.9, 160.7], [9.8, -92.9, -14.7], [-52.6, -76.9, 116.2], [-88.1, -29.1, -22.4], [-95.8, 71.7, 50.9], [-25.3, 68.4, -42.1], [-48.0, 95.1, -16.5], [-47.5, -10.0, 54.9], [3.3, 89.1, -57.1], [-29.0, 59.7, -3.2], [54.5, 45.8, -74.9]],
 "work": [[4.6], [3.1], [0.5], [2.1], [10.3], [5.7], [-0.7], [2.9], [1.4], [0.5], [3.5], [-0.1], [1.2], [1.1], [0.6], [0.9], [0.3], [0.9], [0.9], [0.2], [-0.1], [0.3]]}

Sum of the work: 40.3 kJ/mol. Energy above the relaxed shape: 40.5 kJ/mol